Enthalpies of isomers, calculated (isolated molecules, 298.15 K, from a machine-learned potential, ±0.02 eV):

C5H7FO3S

isomer: relative enthalpy (eV)
- O=C(O)CCC(=O)SCF: 0.000
- O=C(CS)OC(=O)CCF: 0.384

C6H7BrO3

- CC(=O)CC(=O)CC(=O)Br: 0.000
- OCc1cc(CO)c(Br)o1: 1.190

C10H9F3O

- C/C(=C/O)c1ccc(C(F)(F)F)cc1: 0.000
- C/C(=C\O)c1ccc(C(F)(F)F)cc1: 0.015